# Reaction enthalpies from bond strengths, computed (isolated molecules, 298.15 K, bond dissociation enthalpies in kJ/mol, ±2 kJ/mol)

CN(C)CNC(=O)CC=O + Br (hydrogen bromide) → O=CCBr + CN(C)CNC=O; broken C-C in CN(C)CNC(=O)CC=O 337, Br-H in Br (hydrogen bromide) 365; formed C-Br in O=CCBr 256, C-H in CN(C)CNC=O 389; ΔH 702 - 645 = 57 kJ/mol